Calculated bond dissociation enthalpy by substituent (isolated molecules, 298.15 K, ±3 kJ/mol)

{"substituent": "nitro", "molecule": "CC(=O)NC(C)C[N+](=O)[O-]", "product": "CC(=O)N[CH]C[N+](=O)[O-] + [CH3]", "bond_dissociation_enthalpy_kj_per_mol": 348.8}
{"substituent": "phenyl", "molecule": "CC(=O)NC(C)Cc1ccccc1", "product": "CC(=O)N[CH]Cc1ccccc1 + [CH3]", "bond_dissociation_enthalpy_kj_per_mol": 351.9}
{"substituent": "amino", "molecule": "CC(=O)NC(C)CN", "product": "CC(=O)N[CH]CN + [CH3]", "bond_dissociation_enthalpy_kj_per_mol": 348.7}
{"substituent": "dimethylamino", "molecule": "CC(=O)NC(C)CN(C)C", "product": "CC(=O)N[CH]CN(C)C + [CH3]", "bond_dissociation_enthalpy_kj_per_mol": 346.0}
{"substituent": "bromo", "molecule": "CC(=O)NC(C)CBr", "product": "CC(=O)N[CH]CBr + [CH3]", "bond_dissociation_enthalpy_kj_per_mol": 340.9}
{"substituent": "methoxy", "molecule": "COCC(C)NC(C)=O", "product": "COC[CH]NC(C)=O + [CH3]", "bond_dissociation_enthalpy_kj_per_mol": 353.2}
{"substituent": "isopropyl", "molecule": "CC(=O)NC(C)CC(C)C", "product": "CC(=O)N[CH]CC(C)C + [CH3]", "bond_dissociation_enthalpy_kj_per_mol": 351.3}
{"substituent": "ethynyl", "molecule": "C#CCC(C)NC(C)=O", "product": "C#CC[CH]NC(C)=O + [CH3]", "bond_dissociation_enthalpy_kj_per_mol": 356.1}
{"substituent": "mercapto", "molecule": "CC(=O)NC(C)CS", "product": "CC(=O)N[CH]CS + [CH3]", "bond_dissociation_enthalpy_kj_per_mol": 347.7}
{"substituent": "hydroxymethyl", "molecule": "CC(=O)NC(C)CCO", "product": "CC(=O)N[CH]CCO + [CH3]", "bond_dissociation_enthalpy_kj_per_mol": 359.8}
{"substituent": "ethyl", "molecule": "CCCC(C)NC(C)=O", "product": "CCC[CH]NC(C)=O + [CH3]", "bond_dissociation_enthalpy_kj_per_mol": 351.6}
{"substituent": "acetoxy", "molecule": "CC(=O)NC(C)COC(C)=O", "product": "CC(=O)N[CH]COC(C)=O + [CH3]", "bond_dissociation_enthalpy_kj_per_mol": 342.7}

{"substituent": "phenyl", "molecule": "CC(=O)NCC(=O)NCc1ccccc1", "product": "CC(=O)NC[C]=O + [NH]Cc1ccccc1", "bond_dissociation_enthalpy_kj_per_mol": 423.7}
{"substituent": "chloro", "molecule": "CC(=O)NCC(=O)NCCl", "product": "CC(=O)NC[C]=O + [NH]CCl", "bond_dissociation_enthalpy_kj_per_mol": 418.7}
{"substituent": "methylsulfonyl", "molecule": "CC(=O)NCC(=O)NCS(C)(=O)=O", "product": "CC(=O)NC[C]=O + CS(=O)(=O)C[NH]", "bond_dissociation_enthalpy_kj_per_mol": 428.4}
{"substituent": "acetamido", "molecule": "CC(=O)NCNC(=O)CNC(C)=O", "product": "CC(=O)NC[NH] + CC(=O)NC[C]=O", "bond_dissociation_enthalpy_kj_per_mol": 431.9}
{"substituent": "methylthio", "molecule": "CSCNC(=O)CNC(C)=O", "product": "CSC[NH] + CC(=O)NC[C]=O", "bond_dissociation_enthalpy_kj_per_mol": 419.0}
{"substituent": "4-cyanophenyl", "molecule": "CC(=O)NCC(=O)NCc1ccc(C#N)cc1", "product": "CC(=O)NC[C]=O + N#Cc1ccc(C[NH])cc1", "bond_dissociation_enthalpy_kj_per_mol": 422.6}
{"substituent": "H", "molecule": "CNC(=O)CNC(C)=O", "product": "C[NH] + CC(=O)NC[C]=O", "bond_dissociation_enthalpy_kj_per_mol": 417.5}
{"substituent": "methoxy", "molecule": "COCNC(=O)CNC(C)=O", "product": "COC[NH] + CC(=O)NC[C]=O", "bond_dissociation_enthalpy_kj_per_mol": 419.7}
{"substituent": "ethyl", "molecule": "CCCNC(=O)CNC(C)=O", "product": "CCC[NH] + CC(=O)NC[C]=O", "bond_dissociation_enthalpy_kj_per_mol": 419.7}
{"substituent": "carbamoyl", "molecule": "CC(=O)NCC(=O)NCC(N)=O", "product": "CC(=O)NC[C]=O + [NH]CC(N)=O", "bond_dissociation_enthalpy_kj_per_mol": 415.6}
{"substituent": "methyl", "molecule": "CCNC(=O)CNC(C)=O", "product": "CC[NH] + CC(=O)NC[C]=O", "bond_dissociation_enthalpy_kj_per_mol": 418.3}
{"substituent": "aminomethyl", "molecule": "CC(=O)NCC(=O)NCCN", "product": "CC(=O)NC[C]=O + [NH]CCN", "bond_dissociation_enthalpy_kj_per_mol": 416.4}

{"substituent": "4-nitrophenyl", "molecule": "O=[N+]([O-])c1ccc(-c2cccc(CCl)c2)cc1", "product": "O=[N+]([O-])c1ccc(-c2c[c]cc(CCl)c2)cc1 + [H]", "bond_dissociation_enthalpy_kj_per_mol": 473.2}
{"substituent": "dihydroxyboryl", "molecule": "OB(O)c1cccc(CCl)c1", "product": "OB(O)c1c[c]cc(CCl)c1 + [H]", "bond_dissociation_enthalpy_kj_per_mol": 471.6}
{"substituent": "2-furyl", "molecule": "ClCc1cccc(-c2ccco2)c1", "product": "ClCc1c[c]cc(-c2ccco2)c1 + [H]", "bond_dissociation_enthalpy_kj_per_mol": 472.7}
{"substituent": "trimethylsilyl", "molecule": "C[Si](C)(C)c1cccc(CCl)c1", "product": "C[Si](C)(C)c1c[c]cc(CCl)c1 + [H]", "bond_dissociation_enthalpy_kj_per_mol": 470.0}
{"substituent": "cyano", "molecule": "N#Cc1cccc(CCl)c1", "product": "N#Cc1c[c]cc(CCl)c1 + [H]", "bond_dissociation_enthalpy_kj_per_mol": 475.3}
{"substituent": "2-oxopropyl", "molecule": "CC(=O)Cc1cccc(CCl)c1", "product": "CC(=O)Cc1c[c]cc(CCl)c1 + [H]", "bond_dissociation_enthalpy_kj_per_mol": 472.6}
{"substituent": "phenyl", "molecule": "ClCc1cccc(-c2ccccc2)c1", "product": "ClCc1c[c]cc(-c2ccccc2)c1 + [H]", "bond_dissociation_enthalpy_kj_per_mol": 472.1}
{"substituent": "silyl", "molecule": "[SiH3]c1cccc(CCl)c1", "product": "[SiH3]c1c[c]cc(CCl)c1 + [H]", "bond_dissociation_enthalpy_kj_per_mol": 471.3}
{"substituent": "fluoromethyl", "molecule": "FCc1cccc(CCl)c1", "product": "FCc1c[c]cc(CCl)c1 + [H]", "bond_dissociation_enthalpy_kj_per_mol": 472.6}
{"substituent": "hydroxymethyl", "molecule": "OCc1cccc(CCl)c1", "product": "OCc1c[c]cc(CCl)c1 + [H]", "bond_dissociation_enthalpy_kj_per_mol": 472.2}
{"substituent": "isopropenyl", "molecule": "C=C(C)c1cccc(CCl)c1", "product": "C=C(C)c1c[c]cc(CCl)c1 + [H]", "bond_dissociation_enthalpy_kj_per_mol": 471.6}
{"substituent": "methylsulfonyl", "molecule": "CS(=O)(=O)c1cccc(CCl)c1", "product": "CS(=O)(=O)c1c[c]cc(CCl)c1 + [H]", "bond_dissociation_enthalpy_kj_per_mol": 474.5}